## Computed reaction energies (isolated molecules, 298.15 K, ±3 kJ/mol)

reaction: type; reaction enthalpy (kJ/mol); Gibbs energy of reaction (kJ/mol)
- CC(=O)CCC(=O)Oc1ccccc1 + hydrogen ([H][H]) ⇌ CC(O)CCC(=O)Oc1ccccc1: hydrogenation of the C=O bond; -53.6; -13.6
- CC(=O)CCC(=O)Oc1ccccc1 + water (O) ⇌ CC(=O)CCC(=O)O + phenol (Oc1ccccc1): hydrolysis of the C(=O)-O bond; -6.7; -14.0
- CC(=O)CCC(=O)Oc1ccccc1 + chlorine (ClCl) ⇌ CC(=O)CCC(=O)Oc1ccccc1Cl + hydrogen chloride (Cl): chlorination of the aromatic ring; -119.0; -115.8
- CC(=O)CCC(=O)Oc1ccccc1 + chlorine (ClCl) ⇌ CC(=O)CCC(=O)Oc1ccc(Cl)cc1 + hydrogen chloride (Cl): chlorination of the aromatic ring; -121.2; -118.6